**Tautomers, calculated (isolated molecules, 298.15 K, ±0.4 to 0.8 kcal/mol)**

{"tautomer_a": "C=CC(OC(C)=O)c1ccc([N+](=O)[O-])cc1", "tautomer_b": "C=CC(OC(=C)O)c1ccc([N+](=O)[O-])cc1", "delta_h_a_to_b_kcal_per_mol": 26.2, "delta_g_a_to_b_kcal_per_mol": 26.8, "b_at_equilibrium": "<1"}
{"tautomer_a": "C=CC(OC(C)=O)c1ccncc1", "tautomer_b": "C=CC(OC(=C)O)c1ccncc1", "delta_h_a_to_b_kcal_per_mol": 25.9, "delta_g_a_to_b_kcal_per_mol": 26.6, "b_at_equilibrium": "<1"}
{"tautomer_a": "C=CC(OC)OC(=O)CC(C)=O", "tautomer_b": "C=CC(OC)OC(O)=CC(=C)O", "delta_h_a_to_b_kcal_per_mol": 29.5, "delta_g_a_to_b_kcal_per_mol": 30.4, "b_at_equilibrium": "<1"}
{"tautomer_a": "C=CC(OC)OC(=O)CC(C)=O", "tautomer_b": "C=CC(OC)OC(=O)C=C(C)O", "delta_h_a_to_b_kcal_per_mol": -2.6, "delta_g_a_to_b_kcal_per_mol": -1.4, "b_at_equilibrium": 91}
{"tautomer_a": "C=CC(OC)OC(=O)CC(C)=O", "tautomer_b": "C=CC(OC)OC(=O)CC(=C)O", "delta_h_a_to_b_kcal_per_mol": 10.2, "delta_g_a_to_b_kcal_per_mol": 11.4, "b_at_equilibrium": "<1"}
{"tautomer_a": "C=CC(OC)OC(=O)CC1CO1", "tautomer_b": "C=CC(OC)OC(O)=CC1CO1", "delta_h_a_to_b_kcal_per_mol": 20.7, "delta_g_a_to_b_kcal_per_mol": 21.3, "b_at_equilibrium": "<1"}
{"tautomer_a": "C=CC(OC)OC(C)=O", "tautomer_b": "C=CC(OC)OC(=C)O", "delta_h_a_to_b_kcal_per_mol": 25.9, "delta_g_a_to_b_kcal_per_mol": 27.2, "b_at_equilibrium": "<1"}
{"tautomer_a": "C=CC(S)OC(=O)CP(C)C", "tautomer_b": "C=CC(S)OC(O)=CP(C)C", "delta_h_a_to_b_kcal_per_mol": 21.2, "delta_g_a_to_b_kcal_per_mol": 21.4, "b_at_equilibrium": "<1"}
{"tautomer_a": "C=CC([SiH3])OC(C)=O", "tautomer_b": "C=CC([SiH3])OC(=C)O", "delta_h_a_to_b_kcal_per_mol": 26.5, "delta_g_a_to_b_kcal_per_mol": 26.4, "b_at_equilibrium": "<1"}
{"tautomer_a": "C=CCC(=O)OC(C=C)OC", "tautomer_b": "C=CC=C(O)OC(C=C)OC", "delta_h_a_to_b_kcal_per_mol": 20.1, "delta_g_a_to_b_kcal_per_mol": 20.9, "b_at_equilibrium": "<1"}
{"tautomer_a": "C=CCC(=O)OC(C=C)c1ccc([N+](=O)[O-])cc1", "tautomer_b": "C=CC=C(O)OC(C=C)c1ccc([N+](=O)[O-])cc1", "delta_h_a_to_b_kcal_per_mol": 20.2, "delta_g_a_to_b_kcal_per_mol": 20.3, "b_at_equilibrium": "<1"}
{"tautomer_a": "C=CCC(=O)OC(C=C)c1ccco1", "tautomer_b": "C=CC=C(O)OC(C=C)c1ccco1", "delta_h_a_to_b_kcal_per_mol": 20.7, "delta_g_a_to_b_kcal_per_mol": 20.6, "b_at_equilibrium": "<1"}
{"tautomer_a": "C=CCC(C=C)OC(=O)CC(C)=O", "tautomer_b": "C=CCC(C=C)OC(=O)CC(=C)O", "delta_h_a_to_b_kcal_per_mol": 9.7, "delta_g_a_to_b_kcal_per_mol": 10.5, "b_at_equilibrium": "<1"}
{"tautomer_a": "C=CCC(C=C)OC(=O)CC(C)=O", "tautomer_b": "C=CCC(C=C)OC(O)=CC(=C)O", "delta_h_a_to_b_kcal_per_mol": 31.4, "delta_g_a_to_b_kcal_per_mol": 32.1, "b_at_equilibrium": "<1"}
{"tautomer_a": "C=CCC(C=C)OC(=O)CC(C)=O", "tautomer_b": "C=CCC(C=C)OC(=O)C=C(C)O", "delta_h_a_to_b_kcal_per_mol": -2.8, "delta_g_a_to_b_kcal_per_mol": -1.8, "b_at_equilibrium": 95}
{"tautomer_a": "C=CCC(C=C)OC(=O)COC", "tautomer_b": "C=CCC(C=C)OC(O)=COC", "delta_h_a_to_b_kcal_per_mol": 24.6, "delta_g_a_to_b_kcal_per_mol": 23.9, "b_at_equilibrium": "<1"}